Bond strengths, computed (gas phase, 298.15 K, some bonds left out, ±0.02 eV)

**CC(=O)OC(C)N=O**

bond,radicals formed,bond dissociation enthalpy (eV)
C-C,methyl radical ([CH3]) + CC(N=O)O[C]=O,4.154
C-O,CC([O])=O + C[CH]N=O,2.614
C-C,CC(=O)O[CH]N=O + methyl radical ([CH3]),2.852
C-N,C[CH]OC(C)=O + [N]=O,1.738
C-H,[CH2]C(=O)OC(C)N=O + hydrogen atom ([H]),4.280
C-H,C[C](N=O)OC(C)=O + hydrogen atom ([H]),3.185
C-H,[CH2]C(N=O)OC(C)=O + hydrogen atom ([H]),4.431

**CC(=O)OC(CCCl)N=O**

bond,radicals formed,bond dissociation enthalpy (eV)
C-C,methyl radical ([CH3]) + O=[C]OC(CCCl)N=O,4.155
C-O,CC([O])=O + O=N[CH]CCCl,2.641
C-C,CC(=O)O[CH]N=O + [CH2]CCl,2.797
C-C,[CH2]C(N=O)OC(C)=O + [CH2]Cl,3.841
C-Cl,[CH2]CC(N=O)OC(C)=O + chlorine atom ([Cl]),3.683
C-N,CC(=O)O[CH]CCCl + [N]=O,1.742
C-H,[CH2]C(=O)OC(CCCl)N=O + hydrogen atom ([H]),4.282
C-H,CC(=O)O[C](CCCl)N=O + hydrogen atom ([H]),3.224
C-H,CC(=O)OC([CH]CCl)N=O + hydrogen atom ([H]),4.324
C-H,CC(=O)OC(C[CH]Cl)N=O + hydrogen atom ([H]),4.250

**CC(=O)OC(C[N+](=O)[O-])N=O**

bond,radicals formed,bond dissociation enthalpy (eV)
C-C,methyl radical ([CH3]) + O=[C]OC(C[N+](=O)[O-])N=O,4.237
C-O,CC([O])=O + O=N[CH]C[N+](=O)[O-],2.616
C-C,CC(=O)O[CH]N=O + [CH2][N+](=O)[O-],2.672
C-N,CC(=O)O[CH]C[N+](=O)[O-] + [N]=O,1.596
C-H,[CH2]C(=O)OC(C[N+](=O)[O-])N=O + hydrogen atom ([H]),4.398
C-H,CC(=O)O[C](C[N+](=O)[O-])N=O + hydrogen atom ([H]),3.214
C-N,[CH2]C(N=O)OC(C)=O + O=[N+][O-],2.494

**CC(=O)OCC(N)N=O**

bond,radicals formed,bond dissociation enthalpy (eV)
C-C,methyl radical ([CH3]) + NC(CO[C]=O)N=O,4.055
C-O,acetyl radical (C[C]=O) + NC(C[O])N=O,4.259
C-C,[CH2]OC(C)=O + N[CH]N=O,2.437
C-N,CC(=O)OC[CH]N=O + amino radical ([NH2]),2.628
C-N,CC(=O)OC[CH]N + [N]=O,1.385
C-H,[CH2]C(=O)OCC(N)N=O + hydrogen atom ([H]),4.273
C-H,CC(=O)OC[C](N)N=O + hydrogen atom ([H]),2.932